Bond dissociation enthalpy by substituent, computed (isolated molecules, 298.15 K, from a machine-learned potential, ±1.7 kJ/mol):

substituent: molecule | product | bond dissociation enthalpy (kJ/mol)
bromo: CC(C)CBr | [CH3] + C[CH]CBr | 357.3
tert-butyl: CC(C)CC(C)(C)C | [CH3] + C[CH]CC(C)(C)C | 358.2
methylsulfonyl: CC(C)CS(C)(=O)=O | [CH3] + C[CH]CS(C)(=O)=O | 360.4
methylthio: CSCC(C)C | C[CH]CSC + [CH3] | 364.3
mercapto: CC(C)CS | [CH3] + C[CH]CS | 365.3
chloro: CC(C)CCl | [CH3] + C[CH]CCl | 366.0
aminomethyl: CC(C)CCN | [CH3] + C[CH]CCN | 366.5
hydroxymethyl: CC(C)CCO | [CH3] + C[CH]CCO | 366.7
isopropyl: CC(C)CC(C)C | [CH3] + C[CH]CC(C)C | 366.8
methyl: CCC(C)C | C[CH]CC + [CH3] | 367.7
trifluoromethyl: CC(C)CC(F)(F)F | [CH3] + C[CH]CC(F)(F)F | 368.1
dimethylamino: CC(C)CN(C)C | [CH3] + C[CH]CN(C)C | 368.7
cyclopropyl: CC(C)CC1CC1 | [CH3] + C[CH]CC1CC1 | 369.1
H: CC(C)C (isobutane) | [CH3] + C[CH]C | 369.2
benzyl: CC(C)CCc1ccccc1 | [CH3] + C[CH]CCc1ccccc1 | 369.3
formyl: CC(C)CC=O | [CH3] + C[CH]CC=O | 369.8
carbamoyl: CC(C)CC(N)=O | [CH3] + C[CH]CC(N)=O | 370.4
acetyl: CC(=O)CC(C)C | C[CH]CC(C)=O + [CH3] | 370.5
amino: CC(C)CN | [CH3] + C[CH]CN | 371.3
carboxy: CC(C)CC(=O)O | [CH3] + C[CH]CC(=O)O | 371.3
hydroxy: CC(C)CO | [CH3] + C[CH]CO | 371.3
vinyl: C=CCC(C)C | C=CC[CH]C + [CH3] | 371.7
methoxycarbonyl: COC(=O)CC(C)C | C[CH]CC(=O)OC + [CH3] | 372.0
nitro: CC(C)C[N+](=O)[O-] | [CH3] + C[CH]C[N+](=O)[O-] | 372.1
fluoro: CC(C)CF | [CH3] + C[CH]CF | 372.4
phenyl: CC(C)Cc1ccccc1 | [CH3] + C[CH]Cc1ccccc1 | 372.6
acetoxy: CC(=O)OCC(C)C | C[CH]COC(C)=O + [CH3] | 373.2
acetamido: CC(=O)NCC(C)C | C[CH]CNC(C)=O + [CH3] | 373.2
methoxy: COCC(C)C | C[CH]COC + [CH3] | 374.5
ethynyl: C#CCC(C)C | C#CC[CH]C + [CH3] | 375.0
cyano: CC(C)CC#N | [CH3] + C[CH]CC#N | 377.5